## Conformers, computed (gas phase, atoms numbered as in the SMILES, hydrogens last, machine-learned potential, ±0.1 kcal/mol)

### CC(=O)[C@@H]1C[C@H]2[C@@H](CNC[C@@]2(S)CCO)[C@H]1S

conformer	shape	ΔE (kcal/mol)
1	C1-C2-C4-C5 -75°; C10-C11-S12-H31 70°; C10-C11-C13-C14 -37°; C11-C13-C14-O15 81°; C13-C14-O15-H36 -24°; C5 on C6 equatorial; C16 on C7 equatorial; S12 on C11 equatorial; C13 on C11 axial; hydrogen bond O15-H···N9 1.96 Å	0.00
2	C1-C2-C4-C5 -75°; C10-C11-S12-H31 -52°; C10-C11-C13-C14 -35°; C11-C13-C14-O15 82°; C13-C14-O15-H36 -29°; C5 on C6 equatorial; C16 on C7 equatorial; S12 on C11 equatorial; C13 on C11 axial; hydrogen bond O15-H···N9 1.96 Å	0.00
3	C1-C2-C4-C5 -76°; C10-C11-S12-H31 166°; C10-C11-C13-C14 68°; C11-C13-C14-O15 -67°; C13-C14-O15-H36 57°; C5 on C6 equatorial; C16 on C7 equatorial; S12 on C11 equatorial; C13 on C11 axial; hydrogen bond O15-H···N9 1.84 Å	0.76
4	C1-C2-C4-C5 -76°; C10-C11-S12-H31 -50°; C10-C11-C13-C14 -43°; C11-C13-C14-O15 82°; C13-C14-O15-H36 -178°; C5 on C6 equatorial; C16 on C7 equatorial; S12 on C11 equatorial; C13 on C11 axial	1.12
5	C1-C2-C4-C5 -160°; C10-C11-S12-H31 -179°; C10-C11-C13-C14 -49°; C11-C13-C14-O15 -177°; C13-C14-O15-H36 65°; C5 on C6 equatorial; C16 on C7 equatorial; S12 on C11 equatorial; C13 on C11 axial	3.38

### CC(=O)[C@@H]1C[C@@H]2[C@@H]1CC[C@H]2S(C)(=O)=O

conformer	shape	ΔE (kcal/mol)
1	C1-C2-C4-C5 179°; C9-C10-S11-C12 173°	0.00
2	C1-C2-C4-C5 -179°; C9-C10-S11-C12 -65°	1.11
3	C1-C2-C4-C5 -175°; C9-C10-S11-C12 67°	1.23

### CC(=O)[C@@H]1C[C@@H]2[C@H]1CC[C@@H]2S(C)(=O)=O

conformer	shape	ΔE (kcal/mol)
1	C1-C2-C4-C5 -175°; C9-C10-S11-C12 -167°	0.00
2	C1-C2-C4-C5 -78°; C9-C10-S11-C12 -170°	0.06
3	C1-C2-C4-C5 -81°; C9-C10-S11-C12 -172°	0.06
4	C1-C2-C4-C5 -76°; C9-C10-S11-C12 74°	0.17
5	C1-C2-C4-C5 33°; C9-C10-S11-C12 74°	2.13

### CC(=O)[C@@H]1C[C@@H]2[C@H]1CC[C@H]2S(C)(=O)=O

conformer	shape	ΔE (kcal/mol)
1	C1-C2-C4-C5 -178°; C9-C10-S11-C12 -171°	0.00
2	C1-C2-C4-C5 178°; C9-C10-S11-C12 -68°	0.74